Calculated positions (Å) and forces (eV/Å, ±0.009), distorted molecules. Atoms in the order of the SMILES, hydrogens last

## S[C@H]1C=C[C@@H](Br)C=C1

Energy above the relaxed shape: 0.074 eV

atom,x (Å),y (Å),z (Å),Fx (eV/Å),Fy (eV/Å),Fz (eV/Å)
S1,0.342,2.106,1.655,-0.059,0.266,0.077
C2,0.117,0.330,1.358,-0.296,-0.673,0.118
C3,-1.214,0.036,0.713,0.221,0.620,0.763
C4,-1.325,-0.427,-0.528,-0.142,-0.356,-0.095
C5,-0.160,-0.816,-1.376,-0.037,0.319,0.637
Br6,-0.100,0.416,-2.918,-0.013,-0.023,-0.186
C7,1.136,-0.729,-0.668,0.153,0.636,1.302
C8,1.258,-0.208,0.574,-0.573,-0.358,-1.089
H9,0.270,2.430,0.363,0.015,0.129,-0.122
H10,0.155,-0.083,2.380,-0.125,0.078,-0.294
H11,-2.085,0.317,1.317,0.250,-0.225,-0.429
H12,-2.304,-0.594,-0.951,-0.066,0.054,-0.091
H13,-0.310,-1.793,-1.802,-0.060,-0.224,-0.380
H14,2.040,-1.042,-1.147,0.151,-0.240,-0.452
H15,2.221,-0.129,1.021,0.582,-0.002,0.241

## CC(=O)O[C@@H](C=O)/C=C\S

Energy above the relaxed shape: 2.827 eV

atom,x (Å),y (Å),z (Å),Fx (eV/Å),Fy (eV/Å),Fz (eV/Å)
C1,-2.792,0.946,-1.362,-0.009,0.048,0.012
C2,-1.325,0.661,-1.305,-0.240,-0.238,0.018
O3,-0.530,0.840,-2.188,0.070,0.031,0.023
O4,-0.981,0.157,-0.094,-2.092,-1.267,-0.453
C5,0.416,0.003,0.101,-2.433,-1.381,-0.144
C6,0.759,1.377,0.226,13.706,-12.111,-0.446
O7,0.487,2.401,0.319,-7.345,14.792,1.123
C8,0.619,-0.778,1.357,0.125,0.218,0.181
C9,1.620,-1.642,1.552,0.090,0.026,-0.225
S10,2.857,-1.974,0.350,-0.015,0.102,0.083
H11,-3.007,1.784,-0.701,-0.016,-0.004,-0.014
H12,-3.072,1.197,-2.378,0.001,0.009,-0.005
H13,-3.357,0.088,-1.008,0.005,-0.004,0.000
H14,0.873,-0.504,-0.755,0.235,0.542,0.052
H15,2.188,1.314,0.322,-1.980,-0.712,-0.204
H16,-0.076,-0.579,2.161,-0.007,0.007,-0.005
H17,1.726,-2.148,2.500,-0.053,-0.028,-0.009
H18,3.265,-3.129,0.882,-0.043,-0.034,0.015

## COC(=O)C[C@@H](C#N)c1ccc(OC)cc1

Energy above the relaxed shape: 0.376 eV

atom,x (Å),y (Å),z (Å),Fx (eV/Å),Fy (eV/Å),Fz (eV/Å)
C1,-2.617,-2.553,1.748,-1.543,-0.532,-0.680
O2,-2.030,-1.361,2.168,0.668,1.673,0.257
C3,-2.219,-0.287,1.370,-1.018,-1.891,-1.113
O4,-2.860,-0.381,0.342,0.357,0.354,0.475
C5,-1.606,0.947,1.864,0.709,1.222,1.636
C6,-1.101,1.823,0.705,-0.012,0.813,0.858
C7,-0.763,3.177,1.248,0.614,2.054,0.685
N8,-0.469,4.245,1.669,-0.774,-2.740,-1.018
C9,0.072,1.205,0.018,0.263,-0.833,-1.751
C10,-0.120,0.501,-1.190,0.236,0.221,1.319
C11,0.914,-0.183,-1.822,0.484,1.183,1.326
C12,2.202,-0.099,-1.300,-0.869,0.992,1.117
O13,3.274,-0.648,-1.840,1.373,-0.809,-0.486
C14,3.110,-1.404,-3.030,-1.436,0.616,-0.070
C15,2.423,0.647,-0.111,0.199,-0.885,-0.951
C16,1.373,1.260,0.506,-0.562,0.494,0.745
H17,-2.406,-3.235,2.538,0.218,-0.669,0.325
H18,-2.236,-2.900,0.785,0.117,0.117,0.180
H19,-3.723,-2.465,1.653,0.746,0.121,0.025
H20,-0.741,0.724,2.539,-0.853,0.096,-0.442
H21,-2.381,1.496,2.472,0.749,-0.498,-0.577
H22,-1.915,1.948,0.006,-0.202,0.076,-0.259
H23,-1.112,0.423,-1.564,-0.622,-0.020,-0.421
H24,0.731,-0.657,-2.724,-0.345,-0.934,-1.439
H25,2.730,-0.722,-3.826,0.211,-0.691,0.363
H26,2.412,-2.244,-2.858,0.195,0.414,-0.180
H27,4.060,-1.797,-3.297,0.786,-0.146,-0.129
H28,3.417,0.686,0.304,0.075,0.049,-0.061
H29,1.536,1.818,1.411,0.235,0.154,0.265

## CC[C@@H]1CC[C@H]1CC

Energy above the relaxed shape: 0.243 eV

atom,x (Å),y (Å),z (Å),Fx (eV/Å),Fy (eV/Å),Fz (eV/Å)
C1,0.511,-0.267,-3.154,0.838,0.073,0.359
C2,0.548,-0.796,-1.687,-0.951,-0.697,-1.944
C3,-0.030,0.199,-0.744,0.440,0.554,0.665
C4,0.769,1.511,-0.466,1.733,-1.470,0.132
C5,0.343,1.379,1.005,0.737,1.322,1.084
C6,0.050,-0.085,0.774,0.588,-1.188,-0.107
C7,-1.120,-0.741,1.454,-0.561,0.125,0.424
C8,-0.953,-0.849,2.990,-0.436,0.640,-1.499
H9,1.123,0.665,-3.242,-0.508,-0.674,0.029
H10,-0.506,-0.049,-3.454,-0.197,0.140,-0.041
H11,0.914,-1.006,-3.867,-0.104,0.295,0.350
H12,-0.049,-1.741,-1.678,0.380,0.556,0.180
H13,1.567,-1.070,-1.469,0.377,0.048,0.453
H14,-1.052,0.466,-1.002,-0.241,-0.096,-0.148
H15,0.534,2.396,-1.015,-0.118,0.557,-0.294
H16,1.885,1.263,-0.562,-1.457,0.516,0.023
H17,-0.574,1.960,1.184,0.182,-0.221,0.083
H18,1.108,1.647,1.792,-0.881,-0.215,-0.797
H19,0.972,-0.693,0.961,-0.535,0.447,-0.103
H20,-2.016,-0.128,1.239,0.230,-0.289,0.065
H21,-1.299,-1.734,1.019,0.039,0.170,0.091
H22,-1.846,-1.256,3.422,-0.340,-0.314,0.355
H23,-0.805,0.144,3.385,0.121,0.262,0.273
H24,-0.107,-1.452,3.215,0.665,-0.541,0.366